Isomers, computed (isolated molecules, 298.15 K)

C11H24Si (±0.9 kJ/mol):

isomer	enthalpy above the lowest of these (kJ/mol)
CC[C@@H]1CCC[C@@H]([Si](C)(C)C)C1	7
CC[C@@H]1CCC[C@H]([Si](C)(C)C)C1	0

C6H10O2 (±1.5 kJ/mol):

isomer	enthalpy above the lowest of these (kJ/mol)
CC#CC[C@@H](O)CO	147
O=C(CCO)C1CC1	69
C=C(C)COC(C)=O	0

C13H16O3 (±3 kJ/mol):

isomer	enthalpy above the lowest of these (kJ/mol)
C=C(COC)CO/C=C\Oc1ccccc1	257
C=C[C@@H](OC(=O)CC1CCC1)c1ccco1	172
COc1ccc(COC(=O)CC2CC2)cc1	98
COc1ccc([C@@H]2CC[C@H](OC)C2=O)cc1	93
Cc1ccc(C(=O)/C=C/[C@@H](O)CCO)cc1	55
C=C(C)COC(=O)OCCc1ccccc1	15
O=C(/C=C(\O)Cc1ccccc1)CCCO	4
CC[C@@H]1COC(=O)[C@H]1c1ccc(OC)cc1	0